# Reaction thermochemistry (computed, isolated molecules, 298.15 K, machine-learned potential, ±0.02 eV)

reaction: type | reaction enthalpy (eV) | ΔG (eV)
- C=CCC(C)CC(N)=O + C → C=CC + CC(C)CC(N)=O: exchange of groups with methane | 0.120 | 0.034
- C=CCC(C)CC(N)=O + O → CC(CCCO)CC(N)=O: addition of water to the C=C bond | -0.316 | 0.151
- C=CCC(C)CC(N)=O + C=CC=C → CC(CC(N)=O)CC1CC=CCC1: Diels-Alder reaction with 1,3-butadiene | -1.688 | -1.025
- C=CCC(C)CC(N)=O + ClCl → C=CC(Cl)C(C)CC(N)=O + Cl: chlorination of a saturated carbon | -1.336 | -1.285
- C=CCC(C)CCC + BrBr → CCCC(C)CC(Br)CBr: addition of bromine to the C=C bond | -1.302 | -0.790
- C=CCC(C)CCC + C → C=CCCC + CCCC: exchange of groups with methane | 0.171 | 0.097
- C=CCC(C)CCC + Cl → CCCC(C)CC(C)Cl: addition of hydrogen chloride to the C=C bond | -0.770 | -0.289
- C=CCC(C)CCC + O → CCCC(C)CC(C)O: addition of water to the C=C bond | -0.510 | -0.017
- C=CCC(C)CCN + C → C=CCCCCN + CC: exchange of groups with methane | 0.175 | 0.110
- C=CCC(C)CCN + Br → CC(Br)CC(C)CCN: addition of hydrogen bromide to the C=C bond | -0.821 | -0.336
- C=CCC(C)CCN + O → CC(O)CC(C)CCN: addition of water to the C=C bond | -0.497 | 0.064
- C=CCC(C)CCN + Cl → CC(CCN)CCCCl: addition of hydrogen chloride to the C=C bond | -0.621 | -0.144
- C=CCC(C)CCl + BrBr → CC(CCl)CC(Br)CBr: addition of bromine to the C=C bond | -1.242 | -0.726
- C=CCC(C)CCl + [H][H] → CCCC(C)CCl: hydrogenation of the C=C bond | -1.277 | -0.904
- C=CCC(C)CCl + O → CC(CCl)CCCO: addition of water to the C=C bond | -0.317 | 0.164
- C=CCC(C)CCl + C=CC=C → CC(CCl)CC1CC=CCC1: Diels-Alder reaction with 1,3-butadiene | -1.679 | -1.022
- C=CCC(C)C[N+](=O)[O-] + O → CC(O)CC(C)C[N+](=O)[O-]: addition of water to the C=C bond | -0.526 | 0.031
- C=CCC(C)C[N+](=O)[O-] + Br → CC(Br)CC(C)C[N+](=O)[O-]: addition of hydrogen bromide to the C=C bond | -0.858 | -0.346
- C=CCC(C)C[N+](=O)[O-] + [H][H] → CCCC(C)C[N+](=O)[O-]: hydrogenation of the C=C bond | -1.274 | -0.902
- C=CCC(C)C[N+](=O)[O-] + O → CC(CCCO)C[N+](=O)[O-]: addition of water to the C=C bond | -0.327 | 0.170
- CC(=O)CC(C)CBr + N → CC(=O)CC(C)CN + Br: exchange of bromine for amino | 0.237 | 0.276
- CC(=O)CC(C)CBr + Cl → CC(=O)CC(C)CCl + Br: exchange of bromine for chlorine | 0.099 | 0.092
- CC(=O)CC(C)CBr + [H][H] → CC(O)CC(C)CBr: hydrogenation of the C=O bond | -0.538 | -0.148
- CC(=O)CC(C)CBr + NO → CC(CC(C)CBr)=NO + O: oxime formation | -0.415 | -0.339
- CC(=O)CC(C)CC#N + [H][H] → CC(O)CC(C)CC#N: hydrogenation of the C=O bond | -0.520 | -0.135
- CC(=O)CC(C)CC#N + CO → COC(C)(O)CC(C)CC#N: addition of methanol to the carbonyl group | -0.293 | 0.314
- CC(=O)CC(C)CC#N + CN → CN=C(C)CC(C)CC#N + O: imine formation with methylamine | -0.020 | 0.031
- CC(=O)CC(C)CC#N + NO → CC(CC(C)CC#N)=NO + O: oxime formation | -0.427 | -0.330
- CC(=O)CC(C)CCO → C=CC(C)CC(C)=O + O: loss of water | 0.468 | -0.071
- CC(=O)CC(C)CCO + ClCl → CC(=O)CC(CCl)CCO + Cl: chlorination of a saturated carbon | -1.258 | -1.238
- CC(=O)CC(C)CCO + C → CCC(C)=O + CCCCO: exchange of groups with methane | 0.281 | 0.104
- CC(=O)CC(C)CCO + [H][H] → CC(O)CC(C)CCO: hydrogenation of the C=O bond | -0.411 | -0.055
- CC(C)CC(C)CBr → C=C(C)CC(C)C + Br: loss of hydrogen bromide | 0.648 | 0.164
- CC(C)CC(C)CBr + ClCl → CC(C)C(Cl)C(C)CBr + Cl: chlorination of a saturated carbon | -1.339 | -1.296
- CC(C)CC(C)CBr + C → CCBr + CCCC(C)C: exchange of groups with methane | 0.213 | 0.087
- CC(C)CC(C)CBr + N → CC(C)CC(C)CN + Br: exchange of bromine for amino | 0.293 | 0.299
- CC(C)CC(C)CC#N + ClCl → CC(CCl)CC(C)CC#N + Cl: chlorination of a saturated carbon | -1.228 | -1.210
- CC(C)CC(C)CC#N + ClCl → CC(C)CC(CCl)CC#N + Cl: chlorination of a saturated carbon | -1.207 | -1.183
- CC(C)CC(C)CC#N + C → CCC#N + CCCC(C)C: exchange of groups with methane | 0.228 | 0.107
- CC(C)CC(C)CC#N + O → CC(C)CC(C)CC(N)=O: addition of water to the C≡N bond | -0.693 | -0.232
- CC(C)CC(C)CCl + ClCl → CC(CCl)CC(C)CCl + Cl: chlorination of a saturated carbon | -1.233 | -1.219
- CC(C)CC(C)CCl + O → CC(C)CC(C)CO + Cl: exchange of chlorine for hydroxyl | 0.305 | 0.310
- CC(C)CC(C)CCl → C=C(C)CC(C)C + Cl: loss of hydrogen chloride | 0.545 | 0.068
- CC(C)CC(C)CCl + C → CCC + CCC(C)CCl: exchange of groups with methane | 0.183 | 0.096
- CC(C)CC(C)CF + ClCl → CC(C)C(Cl)C(C)CF + Cl: chlorination of a saturated carbon | -1.342 | -1.290
- CC(C)CC(C)CF + ClCl → CC(C)CC(C)C(F)Cl + Cl: chlorination of a saturated carbon | -1.377 | -1.335
- CC(C)CC(C)CF + C → CCC(C)C + CCCF: exchange of groups with methane | 0.175 | 0.073